**Acidities (computed, isolated molecules, 298.15 K, ±0.5 kcal/mol)**

CC(=O)NCC=CCC1CC1:

ion formed: atom, deprotonation enthalpy (kcal/mol)
CC(=O)[N-]CC=CCC1CC1: N, 356.3
[CH2-]C(=O)NCC=CCC1CC1: C, 375.4

CC(=O)NCC=CCC=O:

CC(=O)NCC=C[CH-]C=O: C, 339.3
CC(=O)[N-]CC=CCC=O: N, 350.9
[CH2-]C(=O)NCC=CCC=O: C, 367.9

CC(=O)NCC=CCCc1ccccc1:

CC(=O)[N-]CC=CCCc1ccccc1: N, 355.2
[CH2-]C(=O)NCC=CCCc1ccccc1: C, 373.4

CC(=O)NCC=CCF:

CC(=O)[N-]CC=CCF: N, 353.9
[CH2-]C(=O)NCC=CCF: C, 371.8